Electron affinities of radicals (computed, gas phase, 298.15 K, ±1.9 kJ/mol)

| radical | anion | electron affinity (kJ/mol) |
| --- | --- | --- |
| [C]#CC=CC=C | [C-]#CC=CC=C | 300.4 |
| [CH2]C(=O)CC(C)(C)F | [CH2-]C(=O)CC(C)(C)F | 205.9 |
| CC(=O)[CH]C(C)(C)F | CC(=O)[CH-]C(C)(C)F | 200.0 |
| C=CC[N]C(=O)CC | C=CC[N-]C(=O)CC | 268.1 |
| C=CCNC(=O)[CH]C | C=CCNC(=O)[CH-]C | 134.6 |
| CC(Cl)C[O] | CC(Cl)C[O-] | 222.3 |
| NC[CH]C(=O)CS | NC[CH-]C(=O)CS | 217.3 |
| NCCC(=O)[CH]S | NCCC(=O)[CH-]S | 182.7 |
| NCCC(=O)C[S] | NCCC(=O)C[S-] | 246.0 |
| [NH]CC1CCC(CO)C1 | [NH-]CC1CCC(CO)C1 | 86.3 |
| NCC1CCC(C[O])C1 | NCC1CCC(C[O-])C1 | 188.7 |
| [CH2]S(=O)(=O)CN=CCF | [CH2-]S(=O)(=O)CN=CCF | 239.7 |
| CS(=O)(=O)[CH]N=CCF | CS(=O)(=O)[CH-]N=CCF | 237.9 |
| CC1=C[N]C=C1CN | Cc1c[n-]cc1CN | 212.6 |
| Cc1c[nH]cc1C[NH] | Cc1c[nH]cc1C[NH-] | 68.5 |